Bird cut from different solids and heated, 1.5 ps at each temperature, calculated

| cut from | atoms | 300 K | 700 K | 1100 K | 1600 K | 2200 K |
| --- | --- | --- | --- | --- | --- | --- |
| silicon carbide | C21H58Si19 | holds its shape | holds its shape | bends but holds | bends but holds | holds its shape |
| copper | Cu44 | loses its shape without heat | loses its shape without heat | loses its shape without heat | loses its shape without heat | loses its shape without heat |
| silicon | H36Si24 | holds its shape | holds its shape | holds its shape | holds its shape | holds its shape |
| table salt | Na21Cl21 | loses its shape without heat | loses its shape without heat | loses its shape without heat | loses its shape without heat | loses its shape without heat |
| silver | Ag36 | loses its shape without heat | loses its shape without heat | loses its shape without heat | loses its shape without heat | loses its shape without heat |
| silver chloride | Ag21Cl21 | loses its shape without heat | loses its shape without heat | loses its shape without heat | loses its shape without heat | loses its shape without heat |
| zinc oxide | Zn13O13 | bends but holds | bends but holds | bends but holds | bends but holds | loses its order and sheds a piece |
| magnesium oxide | Mg18O18 | loses its shape without heat | loses its shape without heat | loses its shape without heat | loses its shape without heat | loses its shape without heat |
| potassium bromide | K18Br18 | loses its shape without heat | loses its shape without heat | loses its shape without heat | loses its shape without heat | loses its shape without heat |
| germanium | Ge31H38 | holds its shape | holds its shape | holds its shape | holds its shape | loses a piece |
| copper chloride | Cu12Cl12 | loses its shape without heat | loses its shape without heat | loses its shape without heat | loses its shape without heat | loses its shape without heat |
| zinc sulfide | Zn13S13 | bends but holds | bends but holds | bends but holds | bends but holds | loses a piece |
| calcium oxide | Ca18O18 | loses its shape without heat | loses its shape without heat | loses its shape without heat | loses its shape without heat | loses its shape without heat |
| gold | Au40 | loses its shape without heat | loses its shape without heat | loses its shape without heat | loses its shape without heat | loses its shape without heat |
| gallium nitride | Ga12N12 | bends but holds | bends but holds | loses a piece | loses a piece | loses a piece |
| lithium fluoride | Li18F18 | loses its shape without heat | loses its shape without heat | loses its shape without heat | loses its shape without heat | loses its shape without heat |
| diamond | C20H32 | holds its shape | holds its shape | holds its shape | holds its shape | holds its shape |

* * *

Chain link cut from different solids and heated, 1.5 ps at each temperature

cut from: potassium bromide, gallium nitride, copper chloride, zinc sulfide, diamond, germanium, germanium, silicon, table salt, table salt, lithium fluoride, germanium, germanium, germanium, lithium fluoride, magnesium oxide, silver, copper chloride, silicon carbide, diamond, magnesium oxide, diamond, silicon, table salt, gallium nitride, lithium fluoride, copper, silver, silicon carbide, zinc sulfide, magnesium oxide, table salt, magnesium oxide, silicon, silicon
atoms: K21Br21, Ga17N17, Cu18Cl18, Zn16S16, C45H60, Ge32H64, Ge28H52, H98Si70, Na19Cl19, Na30Cl30, Li33F33, Ge49H78, Ge69H94, Ge49H84, Li21F21, Mg22O22, Ag52, Cu20Cl20, C12H40Si12, C60H84, Mg25O25, C47H80, H90Si58, Na30Cl30, Ga15N15, Li20F20, Cu66, Ag50, C30H102Si28, Zn19S19, Mg25O25, Na34Cl34, Mg27O27, H84Si75, H82Si61
300 K: bends but holds, loses its shape without heat, loses its shape without heat, loses its shape without heat, holds its shape, holds its shape, holds its shape, holds its shape, loses its shape without heat, loses its shape without heat, holds its shape, holds its shape, holds its shape, holds its shape, bends but holds, loses its shape without heat, loses its shape without heat, loses its shape without heat, holds its shape, holds its shape, bends but holds, holds its shape, holds its shape, loses its shape without heat, bends but holds, loses its shape without heat, loses its shape without heat, loses its shape without heat, holds its shape, bends but holds, bends but holds, loses its shape without heat, holds its shape, holds its shape, holds its shape
700 K: bends but holds, loses its shape without heat, loses its shape without heat, loses its shape without heat, holds its shape, bends but holds, holds its shape, holds its shape, loses its shape without heat, loses its shape without heat, holds its shape, holds its shape, holds its shape, holds its shape, bends but holds, loses its shape without heat, loses its shape without heat, loses its shape without heat, holds its shape, holds its shape, bends but holds, holds its shape, holds its shape, loses its shape without heat, bends but holds, loses its shape without heat, loses its shape without heat, loses its shape without heat, holds its shape, loses a piece, bends but holds, loses its shape without heat, holds its shape, holds its shape, holds its shape
1100 K: bends but holds, loses its shape without heat, loses its shape without heat, loses its shape without heat, holds its shape, holds its shape, holds its shape, bends but holds, loses its shape without heat, loses its shape without heat, rearranges, holds its shape, holds its shape, holds its shape, rearranges, loses its shape without heat, loses its shape without heat, loses its shape without heat, holds its shape, holds its shape, rearranges, holds its shape, holds its shape, loses its shape without heat, bends but holds, loses its shape without heat, loses its shape without heat, loses its shape without heat, holds its shape, loses a piece, rearranges, loses its shape without heat, bends but holds, holds its shape, bends but holds
1600 K: loses its order, loses its shape without heat, loses its shape without heat, loses its shape without heat, holds its shape, holds its shape, holds its shape, bends but holds, loses its shape without heat, loses its shape without heat, loses its order, holds its shape, holds its shape, holds its shape, loses its order, loses its shape without heat, loses its shape without heat, loses its shape without heat, bends but holds, holds its shape, loses its order, holds its shape, holds its shape, loses its shape without heat, bends but holds, loses its shape without heat, loses its shape without heat, loses its shape without heat, holds its shape, loses a piece, rearranges, loses its shape without heat, bends but holds, holds its shape, bends but holds
2200 K: loses its order and sheds a piece, loses its shape without heat, loses its shape without heat, loses its shape without heat, holds its shape, bends but holds, loses a piece, bends but holds, loses its shape without heat, loses its shape without heat, loses its order and draws into a ball, bends but holds, holds its shape, bends but holds, loses its order and sheds a piece, loses its shape without heat, loses its shape without heat, loses its shape without heat, bends but holds, holds its shape, loses its order, bends but holds, holds its shape, loses its shape without heat, bends but holds, loses its shape without heat, loses its shape without heat, loses its shape without heat, holds its shape, loses its order and sheds a piece, loses its order, loses its shape without heat, rearranges, holds its shape, bends but holds

* * *

Snake cut from silicon carbide, C17H46Si13, heated, 1.5 ps at each temperature

temperature (K),bonds left from before heating,pieces,outcome
300,100%,1,holds its shape
700,100%,1,holds its shape
1100,100%,1,holds its shape
1600,100%,1,holds its shape
2200,100%,1,bends but holds

* * *

Snowman cut from table salt, Na22Cl22

Root-mean-square spreads of the atoms along three axes (Å): as cut 5.1 × 2.2 × 2.1, relaxed 3.8 × 2.6 × 2.2

Energy released: 15.0 eV, ±2%

* * *

Stick-man cut from cubic boron nitride, B9H30N9, heated, 1.5 ps at each temperature

| temperature (K) | bonds left from before heating | pieces | outcome |
| --- | --- | --- | --- |
| 300 | 100% | 1 | holds its shape |
| 700 | 98% | 1 | holds its shape |
| 1100 | 98% | 1 | bends but holds |
| 1600 | 86% | 5 | breaks up |
| 2200 | 82% | 5 | breaks up |

Pieces at the end of 1600 K: B4H12N3, B3H8N3, BH5N2, BH4N and H

Relaxed (Å):
B -1.78 1.24 -1.27
N -0.81 0.27 -2.10
N -1.34 0.96 0.13
N -0.80 0.78 5.66
B -0.29 0.80 -3.51
B -0.16 0.01 0.23
B 0.38 -1.20 3.60
B -0.25 0.22 7.04
B 0.30 1.22 4.61
N 0.38 0.10 -1.25
N 1.36 -1.80 2.49
N 0.78 -0.92 6.70
N 0.91 1.58 -3.05
N 0.94 0.40 1.23
N 1.16 -0.07 4.34
B 1.35 1.32 -1.64
B 2.01 -0.77 1.48
B 1.91 -0.60 5.63
H -1.55 2.40 -1.53
H -2.94 0.97 -1.49
H -1.25 -0.64 -2.17
H -1.79 1.35 0.95
H -1.43 0.11 5.22
H -1.37 1.59 5.88
H 0.10 -0.15 -4.17
H -1.13 1.43 -4.08
H -0.59 -1.11 0.44
H -0.60 -0.78 3.02
H 0.06 -2.10 4.35
H 0.32 1.12 7.60
H -1.17 -0.24 7.67
H 0.96 2.10 5.09
H -0.25 1.58 3.57
H 0.84 -0.76 -1.54
H 0.86 -2.52 1.99
H 2.12 -2.27 2.98
H 0.29 -1.76 6.41
H 1.25 -1.16 7.57
H 1.41 2.21 -3.66
H 0.51 0.67 2.12
H 1.43 1.22 0.90
H 1.93 0.24 3.75
H 1.10 2.28 -0.94
H 2.50 0.97 -1.53
H 2.99 -0.27 1.99
H 2.25 -1.29 0.42
H 2.63 0.25 6.08
H 2.50 -1.63 5.35

* * *

Table cut from silicon carbide, C16H32Si12, heated, 1.5 ps at each temperature

| temperature (K) | bonds left from before heating | pieces | outcome |
| --- | --- | --- | --- |
| 300 | 100% | 1 | bends but holds |
| 700 | 100% | 1 | bends but holds |
| 1100 | 100% | 1 | bends but holds |
| 1600 | 100% | 1 | bends but holds |
| 2200 | 100% | 1 | bends but holds |